Geometry (computed, isolated molecules, Å, at the energy minimum)

16
C5H6FNO2S
H 0.8906 -0.8821 -2.5340
O 2.5260 0.1411 -0.7438
H 1.9461 0.2263 1.9230
H 0.2868 0.3323 2.5813
C 0.9023 -0.0342 1.7613
N 0.5236 -0.5103 -1.6723
H -1.3447 -0.7348 0.6917
C 1.3289 0.0434 -0.6966
C 0.4226 0.5110 0.4368
H 0.4935 1.6008 0.4710
C -0.8221 -0.5450 -1.3588
H -3.1351 0.7598 -0.5824
S -2.1451 1.4370 0.0123
C -0.9811 0.0516 0.0322
O -1.6949 -0.9790 -2.0625
F 0.8028 -1.4178 1.7408
SMILES: O=C1NC(=O)[C@H](CF)[C@H]1S

22
C6H6F3N5O2
C 1.5705 -2.1498 -2.8258
H -0.3892 -1.7257 -1.0134
H -2.0251 1.0947 4.3195
H 1.7362 -0.1480 -3.4863
H 0.2317 1.6714 0.4334
H 0.1152 -0.8424 -3.6227
C -0.5662 -0.2871 0.4029
N -1.5214 -0.1828 2.3231
N -1.5680 1.9699 4.1352
H -1.5972 2.7208 4.7981
N -0.3048 0.9457 0.8836
C 0.9964 -0.7656 -2.9864
N -0.1333 -0.7715 -0.8175
C 0.6365 -0.0618 -1.6908
F 1.9988 -2.6214 -3.9946
O 0.9907 1.0813 -1.4789
N -1.2923 -0.9939 1.2339
F 2.5956 -2.1674 -1.9748
C -0.8965 2.1424 2.9811
O -0.3038 3.1525 2.6478
F 0.6538 -3.0203 -2.3607
C -0.9274 0.9589 2.0931
SMILES: NC(=O)c1nnc(NC(=O)CC(F)(F)F)[nH]1

21
C6H9N3O2S
H -0.1138 0.3184 3.4705
H -1.0857 2.2998 0.4680
O -0.9652 -2.4246 -2.5227
H 1.6812 -2.7483 -3.4327
H -0.9401 1.2207 -1.8493
H -2.1041 1.6047 3.0875
S 0.0387 -1.4060 -2.5456
C -0.1332 1.1618 2.7773
C 1.6211 -2.1750 -2.5103
C -0.6601 1.3224 0.2985
C -0.0240 -0.5287 -0.9941
C -0.5918 0.7422 -0.9462
H 0.8038 1.7055 2.9097
C -0.1448 0.5995 1.3801
N 0.4555 -1.1823 0.0508
N 0.3976 -0.6123 1.2528
H -1.0859 2.6315 3.8237
N -1.2301 2.1019 2.9763
O 0.0218 -0.4037 -3.5713
H 2.3875 -1.4062 -2.4832
H 1.6718 -2.8212 -1.6401
SMILES: CS(=O)(=O)c1ccc(CN)nn1

32
C11H10BN5O5
H -1.1088 -0.7274 1.1622
B -3.1021 3.9297 0.9681
N -1.2160 2.3108 1.7000
H 1.5961 1.4312 2.1443
C -0.2021 1.7446 1.0792
C 2.8051 0.1151 0.3192
H -1.3165 -1.3931 -0.4611
H -3.1970 4.5364 -0.8561
N -1.2219 2.9704 -0.4604
H 0.4309 1.8576 -0.9475
C -1.8193 3.0603 0.7205
C 1.4307 -0.1185 0.6851
C 0.8119 0.8282 1.6839
O -3.6734 4.6433 -0.0302
O -0.9560 -3.8197 -1.3266
H -0.8209 -2.4451 0.8332
O -3.6570 3.9709 2.2013
C 1.2566 -3.0398 -1.6243
H 3.3149 0.9454 0.7983
C 0.1119 -3.9326 -1.8710
O 2.3834 -3.3052 -2.3054
N 3.5096 -0.5692 -0.5357
O 0.4010 -4.8804 -2.7694
N -0.1961 2.1313 -0.2111
C 2.8233 -1.6021 -1.0977
H -0.3984 -5.4137 -2.8672
C 1.4637 -1.9425 -0.8163
N 3.3738 -2.4144 -1.9884
C -0.7102 -1.4357 0.4421
C 0.7227 -1.1528 0.1206
H -3.1607 3.4265 2.8174
H 0.3207 0.2903 2.4929
SMILES: Cc1c(Cc2nc(B(O)O)n[nH]2)cnc2noc(C(=O)O)c12

19
C6H8O4S
H 3.8064 -2.4248 1.0245
C -0.2397 -0.6692 0.4508
C 0.2345 -0.2338 -0.9118
H -2.2630 0.6570 -2.3394
O 0.0562 -0.7874 2.8320
H 1.3202 -0.1705 -0.9711
S -0.3226 1.4314 -1.2609
C 0.6950 -0.4479 1.6375
O 0.2485 1.8127 -2.5146
H -0.1497 -0.8933 -1.6863
H -2.4910 0.8189 -0.5657
O -1.3352 -1.1511 0.6240
H 0.9461 0.6183 1.6392
H -2.4367 2.2758 -1.6030
C 1.9222 -1.2259 1.4113
H -0.7733 -1.2159 2.5823
O -0.0727 2.2059 -0.0800
C 2.9203 -1.8638 1.1918
C -2.0653 1.2635 -1.4605
SMILES: C#C[C@H](O)C(=O)CS(C)(=O)=O

20
C8H8O2S2
H 2.2450 3.4895 -0.4451
S 1.3874 1.5728 0.6796
C 1.3619 2.8698 -0.5731
C 0.0401 -2.2488 0.8491
H -2.0375 -3.5466 -1.4465
H -1.6373 0.3206 2.1616
O 2.1371 2.5544 -2.8116
C -0.3544 1.2392 0.7588
C -1.5113 -2.9603 -0.7127
H 0.4530 3.4510 -0.4156
H 0.1862 -4.1911 -0.2073
C -0.3569 -3.2718 -0.0548
C 1.3458 2.2590 -1.9523
O -1.1768 1.8542 0.1278
C -0.8216 -1.1870 0.8613
H 0.0756 -0.0639 2.4172
H 0.9246 -2.2918 1.4672
S -2.1177 -1.4297 -0.2432
C -0.7002 0.0723 1.6642
H 0.5570 1.5082 -2.1247
SMILES: O=CCSC(=O)Cc1cccs1